# Geometry and vibrations, computed (gas phase, Å, at the energy minimum)

## C=C[C@]1([C@@H](Cc2ncsn2)B(O)O)CS[C@H](C)c2c[nH]nc21, C13H17BN4O2S2

39
C13H17BN4O2S2
C -0.02 0.37 0.13
C -0.41 -0.76 -2.21
C 1.46 0.29 2.96
C -0.59 -0.16 1.49
H 0.60 -1.34 -4.74
N -2.18 -0.28 -0.87
H 2.11 0.39 0.60
S 2.08 0.21 -1.72
S 3.83 0.66 3.20
O -2.96 -1.13 1.94
C -1.56 -1.15 -2.85
H -1.73 -1.60 -3.81
H -0.51 0.11 3.62
N -2.59 -0.84 -2.02
C -0.02 1.88 0.10
H 3.87 -1.80 3.36
H -3.57 -0.98 -2.17
H -3.67 1.12 2.00
N 1.94 -0.99 3.09
H 0.74 2.34 0.72
H -2.51 -1.96 1.80
N 2.32 1.29 3.00
B -2.17 -0.05 1.66
C 1.43 -0.12 -0.07
O -2.73 1.19 1.82
C 3.24 -0.94 3.23
H -0.19 1.59 2.73
H -0.32 -1.22 1.54
C 1.19 -0.64 -4.15
H 0.87 0.38 -4.38
H 2.24 -0.75 -4.43
C 1.01 -0.92 -2.66
C -0.85 -0.22 -0.97
H -1.62 2.25 -1.23
C 0.00 0.52 2.75
H 1.35 -1.93 -2.45
H -0.75 3.74 -0.55
H 1.49 -1.19 0.13
C -0.84 2.66 -0.61

Frequencies (harmonic, cm-1): 24, 31, 46, 50, 65, 84, 90, 99, 138, 140, 153, 176, 216, 226, 228, 253, 257, 292, 294, 350, 362, 372, 382, 405, 472, 479, 496, 505, 510, 514, 538, 561, 596, 608, 648, 656, 681, 692, 730, 740, 757, 763, 777, 814, 827, 849, 852, 870, 876, 930, 938, 944, 961, 970, 997, 1012, 1025, 1032, 1055, 1059, 1070, 1088, 1100, 1107, 1127, 1174, 1177, 1213, 1238, 1246, 1255, 1286, 1294, 1314, 1325, 1336, 1342, 1355, 1358, 1384, 1398, 1411, 1420, 1427, 1448, 1460, 1479, 1491, 1498, 1503, 1516, 1527, 1599, 1691, 3003, 3019, 3037, 3039, 3044, 3113, 3126, 3127, 3128, 3136, 3154, 3229, 3242, 3262, 3686, 3859, 3898
Zero-point energy: 8.259 eV
Entropy at 298.15 K (vibrations below 60 cm^-1 counted as 60): 631.1 J/(mol K)
Rotational constants (GHz): 0.342, 0.206, 0.153

## COC(=O)n1nnc2c1C[C@H](SC(F)(F)F)[C@H](S)[C@@H](S(C)(=O)=O)C2, C11H14F3N3O4S3

38
C11H14F3N3O4S3
N 1.88 1.97 -1.67
C -1.43 -0.74 1.28
C 1.58 0.12 -3.21
H -0.83 -1.18 -1.41
H -3.78 -0.81 1.29
S -2.09 1.30 2.90
O 2.39 0.83 -3.97
C 0.08 -1.13 -0.80
H -2.83 3.27 1.85
O -1.21 1.02 4.00
H 1.67 0.21 -5.81
F 1.11 -5.11 1.31
H -1.55 -1.16 2.29
C 0.70 0.22 -0.88
H 3.03 -0.73 -5.18
H 0.23 2.33 1.72
H -2.83 3.35 3.63
H -1.29 3.53 2.74
O -3.41 0.74 2.89
O 1.04 -0.92 -3.49
C -1.26 0.79 1.39
S -2.93 -1.20 0.34
C 0.19 1.29 1.42
F 1.98 -3.46 0.22
N 1.51 2.26 -0.47
H 3.30 0.94 -5.76
C 0.80 1.21 0.06
H 0.76 0.73 2.16
C -0.24 -1.48 0.66
C 1.10 -3.79 1.18
F 1.59 -3.26 2.31
C 2.60 0.26 -5.27
H -1.79 1.27 0.57
H 0.64 -1.29 1.28
H 0.76 -1.87 -1.21
N 1.39 0.73 -1.95
S -0.58 -3.27 0.83
C -2.27 3.05 2.75

Frequencies (harmonic, cm-1): 19, 32, 36, 40, 46, 59, 67, 92, 104, 132, 146, 151, 158, 175, 184, 198, 205, 230, 237, 264, 282, 284, 298, 313, 335, 342, 348, 368, 379, 411, 440, 475, 491, 515, 519, 544, 548, 569, 577, 657, 696, 707, 725, 755, 769, 785, 787, 817, 846, 850, 874, 900, 960, 971, 983, 999, 1006, 1035, 1084, 1115, 1130, 1135, 1147, 1155, 1171, 1179, 1188, 1206, 1209, 1217, 1227, 1232, 1256, 1278, 1292, 1310, 1328, 1336, 1354, 1356, 1367, 1378, 1392, 1417, 1460, 1464, 1469, 1481, 1493, 1500, 1501, 1508, 1642, 1819, 2711, 3061, 3062, 3066, 3069, 3075, 3076, 3089, 3114, 3131, 3162, 3167, 3184, 3198
Zero-point energy: 7.296 eV
Entropy at 298.15 K (vibrations below 60 cm^-1 counted as 60): 692.4 J/(mol K)
Rotational constants (GHz): 0.209, 0.150, 0.105

## COC(=O)n1nnc2c1C[C@H](SC(F)(F)F)[C@@H](S)[C@@H](S(C)(=O)=O)C2, C11H14F3N3O4S3

38
C11H14F3N3O4S3
O -1.98 0.75 -3.80
S -2.40 -0.25 -2.86
C -3.93 0.28 -2.15
C 1.23 0.38 -0.97
H 2.80 0.81 5.14
N -1.53 -1.29 1.95
H -4.24 -0.41 -1.37
C 0.17 -0.04 -2.01
C 1.61 -0.55 3.25
C -1.49 -1.40 -0.55
H 2.47 -0.31 0.63
C 0.47 -0.90 1.05
F 2.90 2.93 -1.23
H -2.56 -1.54 -0.36
H 2.14 0.60 -1.53
O -2.56 -1.61 -3.30
F 1.16 3.00 -2.47
H -1.51 0.72 -0.95
C 1.59 -0.66 0.10
S 0.75 1.92 -0.11
C 1.57 3.09 -1.21
S 0.84 -1.52 -2.85
C -1.25 -0.21 -1.47
H 0.13 0.75 -2.76
H 3.01 -0.94 5.39
O 2.73 -0.49 2.84
H -4.64 0.27 -2.97
H -0.01 -1.50 -3.88
O 1.22 -0.37 4.50
F 1.31 4.32 -0.77
H 1.86 -1.60 -0.40
C -0.83 -1.21 0.78
H -1.14 -2.31 -1.04
H 1.83 -0.03 6.39
N 0.50 -0.82 2.42
H -3.81 1.29 -1.77
C 2.30 -0.11 5.41
N -0.73 -1.06 2.94

Frequencies (harmonic, cm-1): 19, 20, 25, 36, 45, 52, 64, 86, 108, 129, 136, 140, 155, 174, 182, 188, 194, 208, 232, 252, 270, 290, 305, 320, 327, 342, 369, 382, 386, 430, 437, 464, 484, 509, 542, 548, 560, 570, 607, 650, 681, 707, 734, 744, 772, 775, 784, 812, 838, 864, 872, 896, 961, 970, 980, 984, 993, 1008, 1085, 1100, 1125, 1142, 1146, 1170, 1170, 1184, 1188, 1204, 1213, 1229, 1232, 1244, 1272, 1278, 1301, 1312, 1323, 1329, 1352, 1357, 1368, 1380, 1394, 1418, 1460, 1462, 1476, 1481, 1487, 1500, 1504, 1509, 1639, 1817, 2703, 3040, 3051, 3064, 3070, 3074, 3088, 3111, 3119, 3162, 3162, 3168, 3180, 3196
Zero-point energy: 7.293 eV
Entropy at 298.15 K (vibrations below 60 cm^-1 counted as 60): 695.1 J/(mol K)
Rotational constants (GHz): 0.245, 0.147, 0.112

## C=C[C@H]1C[C@]1(C(N)=O)N(C#Cc1scnc1C)C(=O)C/C=N\O, C15H16N4O3S

39
C15H16N4O3S
C -1.60 -0.85 -1.53
C 2.65 -1.01 0.39
N 2.72 -1.38 -0.92
C 1.12 -0.78 2.44
N -1.23 5.45 0.09
H 1.99 -1.98 -1.28
H 0.25 -0.23 2.76
H -1.81 -2.84 -2.53
H -0.08 -2.54 1.86
H -2.34 -0.48 -0.82
H 0.52 3.18 -1.68
H 3.65 -1.50 -1.28
H -0.58 4.34 -2.42
H 0.85 4.92 -1.58
O -3.66 -0.29 -3.03
C -0.71 4.25 -0.30
C -0.24 0.70 0.27
C -0.42 -1.42 -0.80
H 2.42 -5.25 2.50
H -4.41 -0.24 -3.64
O 0.03 -2.53 -1.00
C 0.07 4.16 -1.57
C -2.22 -1.85 -2.46
H 2.97 -2.88 2.37
N -3.22 -1.61 -3.21
H 0.65 -4.88 2.14
C -0.97 3.20 0.55
C -0.58 1.85 0.41
C 0.94 -2.18 1.94
H 2.05 -0.55 2.95
C 1.66 -4.52 2.29
S -1.91 3.75 1.88
H -1.29 0.04 -2.09
C 1.95 -3.22 2.22
C -1.88 5.33 1.21
N 0.16 -0.59 0.14
O 3.61 -0.68 1.05
C 1.26 -1.05 0.98
H -2.36 6.16 1.71

Frequencies (harmonic, cm-1): 8, 22, 24, 26, 44, 54, 59, 68, 89, 98, 102, 108, 121, 149, 168, 192, 220, 228, 285, 295, 310, 316, 353, 363, 380, 404, 409, 427, 444, 469, 480, 499, 512, 541, 559, 568, 586, 614, 622, 648, 655, 678, 693, 730, 736, 793, 818, 837, 849, 864, 873, 923, 931, 937, 955, 959, 974, 978, 1025, 1031, 1051, 1062, 1076, 1085, 1108, 1132, 1143, 1205, 1211, 1234, 1252, 1263, 1277, 1312, 1322, 1341, 1360, 1374, 1387, 1412, 1424, 1430, 1434, 1448, 1468, 1487, 1489, 1491, 1576, 1631, 1693, 1711, 1744, 1764, 2307, 3049, 3050, 3081, 3120, 3145, 3148, 3151, 3165, 3174, 3215, 3228, 3243, 3252, 3541, 3686, 3845
Zero-point energy: 8.053 eV
Entropy at 298.15 K (vibrations below 60 cm^-1 counted as 60): 692.4 J/(mol K)
Rotational constants (GHz): 0.271, 0.150, 0.115

## C=C[C@H]1C[C@@]1(C(N)=O)N(C#Cc1scnc1C)C(=O)C/C=N\O, C15H16N4O3S

39
C15H16N4O3S
H -0.46 2.45 3.47
C 0.05 1.69 2.90
H -0.35 0.15 4.37
H 0.95 3.26 1.64
H -0.50 -2.49 1.00
H 2.17 -0.11 2.64
N -2.46 2.21 0.17
O -1.58 3.70 1.64
C -1.45 -2.02 -0.84
H -2.57 1.24 -0.08
C -1.46 -0.62 1.30
C 1.42 -0.35 3.38
H 1.72 1.61 1.43
N 3.07 -1.23 -3.94
S 3.82 -1.11 -1.50
C 0.40 -0.02 -0.07
C 0.68 -0.56 -3.93
C -1.41 -1.99 0.66
N -0.53 0.32 0.84
H -0.70 -2.58 -1.38
H 5.06 -1.71 -3.52
C 1.97 -0.82 -3.23
C 2.18 -0.70 -1.87
O -2.24 -0.32 2.18
H 0.81 0.23 -4.67
H -3.89 -0.47 -1.48
C -1.57 2.60 1.12
C 0.37 0.44 3.62
C 4.09 -1.40 -3.16
C 0.87 2.19 1.76
C 1.25 -0.32 -0.88
N -2.32 -1.47 -1.59
H 0.36 -1.46 -4.45
H -0.09 -0.27 -3.22
H 1.56 -1.26 3.95
O -3.24 -0.73 -0.82
C -0.49 1.61 1.47
H -2.27 -2.52 1.06
H -3.24 2.83 0.04

Frequencies (harmonic, cm-1): 17, 23, 32, 46, 54, 63, 80, 84, 105, 110, 114, 128, 143, 144, 156, 197, 222, 256, 268, 284, 318, 332, 358, 370, 376, 407, 414, 434, 457, 474, 486, 500, 517, 541, 549, 561, 568, 596, 622, 655, 668, 681, 698, 724, 761, 772, 819, 824, 854, 864, 897, 913, 921, 928, 935, 954, 970, 1012, 1019, 1029, 1038, 1045, 1062, 1090, 1114, 1123, 1132, 1139, 1206, 1222, 1261, 1290, 1316, 1332, 1336, 1344, 1348, 1376, 1388, 1400, 1427, 1439, 1449, 1456, 1464, 1486, 1487, 1490, 1574, 1644, 1688, 1708, 1757, 1776, 2302, 3048, 3067, 3118, 3125, 3146, 3147, 3153, 3171, 3187, 3193, 3227, 3237, 3253, 3569, 3705, 3832
Zero-point energy: 8.071 eV
Entropy at 298.15 K (vibrations below 60 cm^-1 counted as 60): 679.2 J/(mol K)
Rotational constants (GHz): 0.347, 0.169, 0.145

## ClCC/C=C/c1ccccc1, C10H11Cl

22
C10H11Cl
C 0.72 -0.08 2.83
H 0.08 -1.69 -0.98
H 1.74 -0.34 3.13
C 0.19 0.63 0.50
H -0.56 2.39 -3.70
H -1.27 -0.69 3.40
C -0.43 0.24 -3.72
H -0.12 -0.63 4.75
H 0.06 1.64 0.87
H -0.59 0.16 -4.78
H 0.69 -1.35 1.03
H -0.21 2.57 -1.27
H -0.26 -1.87 -3.40
C -0.24 -0.90 -2.94
C 0.53 -0.33 1.37
C -0.05 -0.79 -1.57
C -0.22 1.60 -1.74
Cl 0.03 -2.63 3.55
C -0.24 -0.87 3.70
H 0.57 0.98 3.04
C -0.02 0.46 -0.95
C -0.41 1.49 -3.11

Frequencies (harmonic, cm-1): 15, 47, 83, 101, 157, 226, 290, 352, 382, 408, 471, 529, 611, 627, 693, 702, 757, 824, 844, 856, 859, 929, 975, 987, 993, 1006, 1017, 1034, 1050, 1099, 1123, 1173, 1176, 1202, 1225, 1240, 1311, 1324, 1333, 1352, 1363, 1385, 1475, 1485, 1492, 1533, 1627, 1651, 1708, 3031, 3076, 3093, 3132, 3154, 3169, 3171, 3182, 3191, 3199, 3209
Zero-point energy: 4.941 eV
Entropy at 298.15 K (vibrations below 60 cm^-1 counted as 60): 430.6 J/(mol K)
Rotational constants (GHz): 2.627, 0.349, 0.314